## Tautomers, computed (isolated molecules, 298.15 K, ±0.014 to 0.03 eV)

tautomer A: tautomer B; ΔH (A to B) (eV); ΔG (A to B) (eV)
CC=C1C=NN=N1: C=Cc1cnn[nH]1; -0.727; -0.724
C=Cc1cn[nH]n1: C=Cc1cnn[nH]1; 0.172; 0.164
C=Cc1c[nH]nn1: C=Cc1cnn[nH]1; 0.019; 0.007
C=Cc1cnnc(=O)[nH]1: C=Cc1cnnc(O)n1; -0.327; -0.298
C=Cc1cn[nH]c(=O)n1: C=Cc1cnnc(O)n1; 0.159; 0.174
C=Cc1coc(S(N)(=O)=O)c1N(C#N)C(=C)O: C=Cc1coc(S(N)(=O)=O)c1N(C#N)C(C)=O; -1.105; -1.125
C=Cc1nc(C(C)C(F)(F)F)n[nH]1: C=Cc1n[nH]c(C(C)C(F)(F)F)n1; -0.012; 0.005
C=Cc1nnc(C(C)C(F)(F)F)[nH]1: C=Cc1n[nH]c(C(C)C(F)(F)F)n1; -0.232; -0.219
C=CC1=NNC(=C(C)C(F)(F)F)N1: C=Cc1n[nH]c(C(C)C(F)(F)F)n1; -0.977; -0.907
C=CC1=NC(=C(C)C(F)(F)F)NN1: C=Cc1n[nH]c(C(C)C(F)(F)F)n1; -1.363; -1.343